Enthalpies of homolysis, calculated (gas phase, 298.15 K, machine-learned potential, ±0.02 eV)

C#CCCc1ccc(C)cc1

bond: radicals formed; enthalpy of homolysis (eV)
C-C: [C]#C + [CH2]Cc1ccc(C)cc1; 5.447
C-C: C#C[CH2] + [CH2]c1ccc(C)cc1; 2.880
C-C: C#CC[CH2] + Cc1cc[c]cc1; 4.504
C-C: C#CCCc1cc[c]cc1 + [CH3]; 4.482
C-H: [C]#CCCc1ccc(C)cc1 + [H]; 5.776
C-H: C#C[CH]Cc1ccc(C)cc1 + [H]; 3.876
C-H: C#CC[CH]c1ccc(C)cc1 + [H]; 3.850
C-H: C#CCCc1[c]cc(C)cc1 + [H]; 4.874
C-H: C#CCCc1c[c]c(C)cc1 + [H]; 4.873
C-H: C#CCCc1ccc([CH2])cc1 + [H]; 3.876

CC(=O)OCOC(=O)c1cccc(CO)c1

C-C: [CH3] + O=[C]OCOC(=O)c1cccc(CO)c1; 4.138
C-O: C[C]=O + [O]COC(=O)c1cccc(CO)c1; 4.195
C-O: CC([O])=O + [CH2]OC(=O)c1cccc(CO)c1; 3.887
C-O: [CH2]OC(C)=O + [O]C(=O)c1cccc(CO)c1; 3.915
C-O: CC(=O)OC[O] + O=[C]c1cccc(CO)c1; 4.209
C-C: CC(=O)OCO[C]=O + OCc1c[c]ccc1; 4.687
C-C: CC(=O)OCOC(=O)c1c[c]ccc1 + [CH2]O; 4.315
C-O: [CH2]c1cccc(C(=O)OCOC(C)=O)c1 + [OH]; 3.541
C-H: [CH2]C(=O)OCOC(=O)c1cccc(CO)c1 + [H]; 4.273
C-H: CC(=O)O[CH]OC(=O)c1cccc(CO)c1 + [H]; 4.376
C-H: CC(=O)OCOC(=O)c1[c]ccc(CO)c1 + [H]; 4.955
C-H: CC(=O)OCOC(=O)c1c[c]cc(CO)c1 + [H]; 4.899
C-H: CC(=O)OCOC(=O)c1cc[c]c(CO)c1 + [H]; 4.926
C-H: CC(=O)OCOC(=O)c1cccc([CH]O)c1 + [H]; 3.648
O-H: CC(=O)OCOC(=O)c1cccc(C[O])c1 + [H]; 4.557
C-H: CC(=O)OCOC(=O)c1[c]c(CO)ccc1 + [H]; 4.977